Computed bond strengths (isolated molecules, 298.15 K, from a machine-learned potential, ±2 kJ/mol)

c1cc2c(nn1)CCO2

| bond | radicals formed | bond dissociation enthalpy (kJ/mol) |
| --- | --- | --- |
| C-H | [c]1cc2c(nn1)CCO2 + [H] | 453 |
| C-H | [c]1cnnc2c1OCC2 + [H] | 475 |
| C-H | [CH]1COc2ccnnc21 + [H] | 367 |
| C-H | [CH]1Cc2nnccc2O1 + [H] | 401 |

O=C(CBr)CCO

| bond | radicals formed | bond dissociation enthalpy (kJ/mol) |
| --- | --- | --- |
| C-C | O=[C]CCO + [CH2]Br | 343 |
| C-Br | [CH2]C(=O)CCO + [Br] | 260 |
| C-C | O=[C]CBr + [CH2]CO | 358 |
| C-C | [CH2]C(=O)CBr + [CH2]O | 346 |
| C-O | [CH2]CC(=O)CBr + [OH] | 402 |
| C-H | O=C([CH]Br)CCO + [H] | 391 |
| C-H | O=C([CH]CO)CBr + [H] | 391 |
| C-H | O=C(CBr)C[CH]O + [H] | 397 |
| O-H | [O]CCC(=O)CBr + [H] | 450 |

C=C=CCS

| bond | radicals formed | bond dissociation enthalpy (kJ/mol) |
| --- | --- | --- |
| C-C | [CH]=C=C + [CH2]S | 307 |
| C-S | [CH2]C=C=C + [SH] | 259 |
| C-H | [CH]=C=CCS + [H] | 375 |
| C-H | C=C=[C]CS + [H] | 376 |
| C-H | C=C=C[CH]S + [H] | 354 |
| S-H | C=C=CC[S] + [H] | 367 |

C=CCN(C)C=CCO

| bond | radicals formed | bond dissociation enthalpy (kJ/mol) |
| --- | --- | --- |
| C-C | [CH]=C + [CH2]N(C)C=CCO | 381 |
| C-N | [CH2]C=C + C[N]C=CCO | 231 |
| C-N | C=CC[N]C=CCO + [CH3] | 294 |
| C-N | C=CC[N]C + [CH]=CCO | 405 |
| C-C | [CH]=CN(C)CC=C + [CH2]O | 416 |
| C-O | [CH2]C=CN(C)CC=C + [OH] | 329 |
| C-H | [CH]=CCN(C)C=CCO + [H] | 464 |
| C-H | C=[C]CN(C)C=CCO + [H] | 455 |
| C-H | C=C[CH]N(C)C=CCO + [H] | 335 |
| C-H | [CH2]N(C=CCO)CC=C + [H] | 382 |
| C-H | C=CCN(C)[C]=CCO + [H] | 446 |
| C-H | C=CCN(C)C=[C]CO + [H] | 465 |
| C-H | C=CCN(C)C=C[CH]O + [H] | 341 |
| O-H | C=CCN(C)C=CC[O] + [H] | 440 |

CSc1ccc(OC(C)=O)o1

| bond | radicals formed | bond dissociation enthalpy (kJ/mol) |
| --- | --- | --- |
| C-S | [CH3] + CC(=O)Oc1ccc([S])o1 | 244 |
| C-S | C[S] + CC(=O)Oc1cc[c]o1 | 397 |
| C-O | CSc1cc[c]o1 + CC([O])=O | 442 |
| C-O | CSc1ccc([O])o1 + C[C]=O | 217 |
| C-C | CSc1ccc(O[C]=O)o1 + [CH3] | 400 |
| C-H | [CH2]Sc1ccc(OC(C)=O)o1 + [H] | 401 |
| C-H | CSc1[c]cc(OC(C)=O)o1 + [H] | 502 |
| C-H | CSc1c[c]c(OC(C)=O)o1 + [H] | 505 |
| C-H | [CH2]C(=O)Oc1ccc(SC)o1 + [H] | 410 |